## Calculated reaction thermochemistry (gas phase, 298.15 K, from a machine-learned potential, ±4 kJ/mol)

reaction: ΔH (kJ/mol)
CC(=O)Nc1cc2cccc(S(C)(=O)=O)c2[nH]1 + ClCl = CC(=O)Nc1[nH]c2c(S(C)(=O)=O)cccc2c1Cl + Cl: -118.6
CC(=O)Nc1cc2cccc(S(C)(=O)=O)c2[nH]1 + ClCl = CC(=O)Nc1cc2cccc(S(=O)(=O)CCl)c2[nH]1 + Cl: -98.4
CC(=O)Nc1cc2cccc(S(C)(=O)=O)c2[nH]1 + ClCl = CS(=O)(=O)c1cccc2cc(NC(=O)CCl)[nH]c12 + Cl: -110.6
CC(=O)Nc1cc2cccc(S(C)(=O)=O)c2[nH]1 + O = CC(=O)O + CS(=O)(=O)c1cccc2cc(N)[nH]c12: 12.8
CC(=O)Nc1cc2cccc([N+](=O)[O-])c2[nH]1 + C = CC + O=CNc1cc2cccc([N+](=O)[O-])c2[nH]1: 39.5
CC(=O)Nc1cc2cccc([N+](=O)[O-])c2[nH]1 + ClCl = O=C(CCl)Nc1cc2cccc([N+](=O)[O-])c2[nH]1 + Cl: -110.3
CC(=O)Nc1cc2cccc([N+](=O)[O-])c2[nH]1 + ClCl = CC(=O)Nc1[nH]c2c([N+](=O)[O-])cccc2c1Cl + Cl: -117.6
CC(=O)Nc1cc2cccc([N+](=O)[O-])c2[nH]1 + ClCl = CC(=O)Nc1cc2c(Cl)ccc([N+](=O)[O-])c2[nH]1 + Cl: -125.0
CC(=O)Nc1cccc2cc(C#N)[nH]c12 + O[N+](=O)[O-] = CC(=O)Nc1ccc([N+](=O)[O-])c2cc(C#N)[nH]c12 + O: -124.6
CC(=O)Nc1cccc2cc(C#N)[nH]c12 + ClCl = CC(=O)Nc1ccc(Cl)c2cc(C#N)[nH]c12 + Cl: -122.4
CC(=O)Nc1cccc2cc(C#N)[nH]c12 + ClCl = CC(=O)Nc1cccc2c(Cl)c(C#N)[nH]c12 + Cl: -110.7
CC(=O)Nc1cccc2cc(C#N)[nH]c12 + O = CC(=O)Nc1cccc2cc(C(N)=O)[nH]c12: -83.7
CC(=O)Nc1cccc2cc(C(=O)O)[nH]c12 + ClCl = O=C(CCl)Nc1cccc2cc(C(=O)O)[nH]c12 + Cl: -109.1
CC(=O)Nc1cccc2cc(C(=O)O)[nH]c12 + O[N+](=O)[O-] = CC(=O)Nc1c([N+](=O)[O-])ccc2cc(C(=O)O)[nH]c12 + O: -129.3
CC(=O)Nc1cccc2cc(C(=O)O)[nH]c12 + ClCl = CC(=O)Nc1cccc2c(Cl)c(C(=O)O)[nH]c12 + Cl: -107.7
CC(=O)Nc1cccc2cc(C(=O)O)[nH]c12 + CO = COC(=O)c1cc2cccc(NC(C)=O)c2[nH]1 + O: -20.4
CC(=O)Nc1cccc2cc(C(C)=O)[nH]c12 + O = CC(=O)Nc1cccc2cc(C(C)(O)O)[nH]c12: -3.6
CC(=O)Nc1cccc2cc(C(C)=O)[nH]c12 + CN = CN=C(C)c1cc2cccc(NC(C)=O)c2[nH]1 + O: -4.4
CC(=O)Nc1cccc2cc(C(C)=O)[nH]c12 + ClCl = CC(=O)Nc1c(Cl)ccc2cc(C(C)=O)[nH]c12 + Cl: -125.7
CC(=O)Nc1cccc2cc(C(C)=O)[nH]c12 + O[N+](=O)[O-] = CC(=O)Nc1c([N+](=O)[O-])ccc2cc(C(C)=O)[nH]c12 + O: -128.4
CC(=O)Nc1cccc2cc(C(C)C)[nH]c12 + O[N+](=O)[O-] = CC(=O)Nc1cccc2c([N+](=O)[O-])c(C(C)C)[nH]c12 + O: -137.6
CC(=O)Nc1cccc2cc(C(C)C)[nH]c12 + ClCl = CC(C)c1cc2cccc(NC(=O)CCl)c2[nH]1 + Cl: -110.9
CC(=O)Nc1cccc2cc(C(C)C)[nH]c12 + ClCl = CC(=O)Nc1ccc(Cl)c2cc(C(C)C)[nH]c12 + Cl: -126.7
CC(=O)Nc1cccc2cc(C(C)C)[nH]c12 + ClCl = CC(=O)Nc1cccc2cc(C(C)CCl)[nH]c12 + Cl: -119.8
CC(=O)Nc1cccc2cc(C3CC3)[nH]c12 + ClCl = O=C(CCl)Nc1cccc2cc(C3CC3)[nH]c12 + Cl: -110.7
CC(=O)Nc1cccc2cc(C3CC3)[nH]c12 + ClCl = CC(=O)Nc1cccc2cc(C3(Cl)CC3)[nH]c12 + Cl: -118.2
CC(=O)Nc1cccc2cc(C3CC3)[nH]c12 + ClCl = CC(=O)Nc1c(Cl)ccc2cc(C3CC3)[nH]c12 + Cl: -127.3
CC(=O)Nc1cccc2cc(C3CC3)[nH]c12 + O = CC(=O)O + Nc1cccc2cc(C3CC3)[nH]c12: 24.1
CC(=O)Nc1cccc2cc(N(C)C)[nH]c12 + ClCl = CC(=O)Nc1c(Cl)ccc2cc(N(C)C)[nH]c12 + Cl: -127.4
CC(=O)Nc1cccc2cc(N(C)C)[nH]c12 + C = CC + CN(C)c1cc2cccc(NC=O)c2[nH]1: 37.4
CC(=O)Nc1cccc2cc(N(C)C)[nH]c12 + O[N+](=O)[O-] = CC(=O)Nc1cccc2c([N+](=O)[O-])c(N(C)C)[nH]c12 + O: -130.5
CC(=O)Nc1cccc2cc(N(C)C)[nH]c12 + O[N+](=O)[O-] = CC(=O)Nc1cc([N+](=O)[O-])cc2cc(N(C)C)[nH]c12 + O: -138.8
CC(=O)Nc1cccc2cc(OC(C)=O)[nH]c12 + O = CC(=O)Nc1cccc2cc(O)[nH]c12 + CC(=O)O: -9.4
CC(=O)Nc1cccc2cc(OC(C)=O)[nH]c12 + O[N+](=O)[O-] = CC(=O)Nc1cccc2c([N+](=O)[O-])c(OC(C)=O)[nH]c12 + O: -128.7
CC(=O)Nc1cccc2cc(OC(C)=O)[nH]c12 + O[N+](=O)[O-] = CC(=O)Nc1c([N+](=O)[O-])ccc2cc(OC(C)=O)[nH]c12 + O: -136.1
CC(=O)Nc1cccc2cc(OC(C)=O)[nH]c12 + C = CC + CC(=O)Oc1cc2cccc(NC=O)c2[nH]1: 37.4
CC(=O)Nc1cccc2cc(S(C)(=O)=O)[nH]c12 + O = CC(=O)O + CS(=O)(=O)c1cc2cccc(N)c2[nH]1: 16.8
CC(=O)Nc1cccc2cc(S(C)(=O)=O)[nH]c12 + ClCl = CC(=O)Nc1cc(Cl)cc2cc(S(C)(=O)=O)[nH]c12 + Cl: -119.8
CC(=O)Nc1cccc2cc(S(C)(=O)=O)[nH]c12 + C = CC + CS(=O)(=O)c1cc2cccc(NC=O)c2[nH]1: 38.0
CC(=O)Nc1cccc2cc(S(C)(=O)=O)[nH]c12 + ClCl = CC(=O)Nc1cccc2cc(S(=O)(=O)CCl)[nH]c12 + Cl: -96.7
CC(=O)Nc1cccc2cc(S)[nH]c12 + O = CC(=O)O + Nc1cccc2cc(S)[nH]c12: 20.0
CC(=O)Nc1cccc2cc(S)[nH]c12 + ClCl = CC(=O)Nc1ccc(Cl)c2cc(S)[nH]c12 + Cl: -124.6
CC(=O)Nc1cccc2cc(S)[nH]c12 + ClCl = CC(=O)Nc1cc(Cl)cc2cc(S)[nH]c12 + Cl: -122.1
CC(=O)Nc1cccc2cc(S)[nH]c12 + O[N+](=O)[O-] = CC(=O)Nc1cc([N+](=O)[O-])cc2cc(S)[nH]c12 + O: -134.5
CC(=O)Oc1cc2cccc(Br)c2[nH]1 + C = CC + O=COc1cc2cccc(Br)c2[nH]1: 44.9
CC(=O)Oc1cc2cccc(Br)c2[nH]1 + Cl = CC(=O)Oc1cc2cccc(Cl)c2[nH]1 + Br: 6.3
CC(=O)Oc1cc2cccc(Br)c2[nH]1 + ClCl = CC(=O)Oc1cc2cc(Cl)cc(Br)c2[nH]1 + Cl: -120.4
CC(=O)Oc1cc2cccc(Br)c2[nH]1 + O[N+](=O)[O-] = CC(=O)Oc1cc2c([N+](=O)[O-])ccc(Br)c2[nH]1 + O: -130.2